Geometry, calculated (isolated molecules, Å, at the energy minimum)

48
C18H26N2O2
H -1.456 2.950 1.451
H -2.073 0.331 -2.027
N 1.766 3.921 0.874
H -2.023 2.851 -2.087
H 0.703 0.498 -0.904
H 1.062 1.284 1.146
C 1.915 -1.786 -0.100
H 2.505 4.138 -1.054
O -0.836 -1.738 -2.268
H -0.445 -0.703 1.172
C -0.008 1.380 1.350
C 0.499 3.824 1.596
H -0.889 -5.278 -0.768
C -0.711 0.218 0.654
C -2.025 -3.999 0.488
N 0.694 3.100 -1.124
H -2.949 -4.528 0.239
C 2.488 -3.929 0.809
H -0.646 1.051 -2.708
C 1.251 -4.412 0.401
C -1.189 0.917 -1.771
C -1.010 -4.204 -0.621
H -1.398 -3.779 -1.542
H 2.183 -0.758 -0.297
H 0.036 4.814 1.570
H 2.293 3.065 0.994
H -2.834 -2.458 1.369
H 0.598 3.267 -2.120
C -0.314 0.103 -0.826
C 1.547 4.136 -0.537
C 2.825 -2.607 0.553
C 0.675 -2.269 -0.526
H 0.712 3.592 2.641
H 1.092 5.132 -0.641
H -1.798 0.306 0.736
H 3.183 -4.583 1.317
C -0.625 3.128 -0.492
H 3.786 -2.216 0.856
C -0.471 2.794 0.998
H -1.019 4.161 -0.505
C -0.236 -1.344 -1.289
H -0.122 1.269 2.432
H 0.989 -5.443 0.603
C -1.648 2.274 -1.237
H -2.503 2.143 -0.570
H -1.637 -4.402 1.429
O -2.268 -2.603 0.610
C 0.331 -3.609 -0.274
SMILES: O=C(c1ccccc1CCO)[C@@H]1CC[C@H]2CNCN[C@H]2CC1